**Electron affinities of radicals (calculated, gas phase, 298.15 K, machine-learned potential, ±2 kJ/mol)**

radical: anion; electron affinity (kJ/mol)
FC(F)C1CC2CCC2[N]1: FC(F)C1CC2CCC2[N-]1; 128.0
[NH]Cc1cccc(OC[N+](=O)[O-])c1: [NH-]Cc1cccc(OC[N+](=O)[O-])c1; 128.2
[NH]C(CO)C1CC1F: [NH-]C(CO)C1CC1F; 168.2
CC(=O)N[C](N)C(=O)OCN: CC(=O)N[C-](N)C(=O)OCN; 168.6
CC(=O)NC([NH])C(=O)OCN: CC(=O)NC([NH-])C(=O)OCN; 170.3
[CH2]C(=O)NC(N)C(=O)OCN: [CH2-]C(=O)NC(N)C(=O)OCN; 197.9
[CH2]C(=O)c1cccc(NCO)c1: [CH2-]C(=O)c1cccc(NCO)c1; 203.6
CC(=O)c1cccc([N]CO)c1: CC(=O)c1cccc([N-]CO)c1; 214.0
[CH2]C(=O)NCC(=O)CS(C)(=O)=O: [CH2-]C(=O)NCC(=O)CS(C)(=O)=O; 219.6
NC(C[O])C1CC1F: NC(C[O-])C1CC1F; 223.3
CC(=O)N[CH]C(=O)CS(C)(=O)=O: CC(=O)N[CH-]C(=O)CS(C)(=O)=O; 238.1
CC(=O)c1cccc(NC[O])c1: CC(=O)c1cccc(NC[O-])c1; 256.3
[CH2]S(=O)(=O)c1ccc(C=O)s1: [CH2-]S(=O)(=O)c1ccc(C=O)s1; 272.1
[CH2]S(=O)(=O)CC(=O)CNC(C)=O: [CH2-]S(=O)(=O)CC(=O)CNC(C)=O; 280.0
N#C[C](CC(F)F)N=O: N#C[C-](CC(F)F)N=O; 292.1
CC(=O)[N]C(N)C(=O)OCN: CC(=O)[N-]C(N)C(=O)OCN; 303.7
CC(=O)[N]CC(=O)CS(C)(=O)=O: CC(=O)[N-]CC(=O)CS(C)(=O)=O; 336.3
CC(=O)NCC(=O)[CH]S(C)(=O)=O: CC(=O)NCC(=O)[CH-]S(C)(=O)=O; 347.7